Calculated geometry (isolated molecules, Å, at the energy minimum)

16
C4H5ClN4O2
N -1.850 -1.062 0.862
H 0.717 0.690 -1.705
O -0.671 -0.935 -2.384
N 1.676 1.633 -0.135
C -1.049 -0.839 -0.138
N -1.190 -1.493 -1.419
H -1.900 -0.165 2.800
C -1.411 -0.215 1.844
C -0.338 0.513 1.408
H 0.251 1.279 1.875
H 2.270 2.066 -0.826
N -0.108 0.120 0.110
Cl 2.136 -0.951 -0.810
C 1.039 0.501 -0.692
O -1.820 -2.529 -1.453
H 2.247 1.386 0.662
SMILES: N[C@@H](Cl)n1ccnc1[N+](=O)[O-]

25
C10H9NO4S
C -0.016 -0.032 -0.739
C -0.757 -0.706 -2.903
C -2.279 0.497 -1.444
H -1.949 1.668 1.380
C -1.274 0.556 -0.469
O 2.221 1.292 2.602
H 0.934 0.065 4.792
O 1.741 -1.828 -3.380
H -3.248 0.938 -1.258
H 0.858 -1.021 3.376
C 0.260 -0.666 -1.960
C 0.072 0.862 1.289
C 0.445 -0.129 3.840
O 0.109 2.395 3.353
C -2.012 -0.133 -2.646
C 1.591 -1.249 -2.177
H -2.778 -0.186 -3.406
H 2.645 -2.166 -3.401
H 1.761 -0.086 0.387
H -0.630 -0.207 3.966
H -0.569 -1.189 -3.851
N 0.783 0.154 0.348
O 2.483 -1.220 -1.357
S 0.805 1.266 2.819
C -1.194 1.125 0.840
SMILES: CS(=O)(=O)c1cc2cccc(C(=O)O)c2[nH]1